Bonds broken and formed, computed (isolated molecules, 298.15 K, bond dissociation enthalpies in kJ/mol, from a machine-learned potential, ±2 kJ/mol)

CC(=O)OCOC(F)(F)F + N (ammonia) → CC(N)=O (acetamide) + OCOC(F)(F)F: ΔH -1.0 kJ/mol
  broken: C-O in CC(=O)OCOC(F)(F)F 405.3, N-H in N (ammonia) 448.6
  formed: C-N in CC(N)=O (acetamide) 410.2, O-H in OCOC(F)(F)F 444.7